Tautomeric equilibria, calculated (gas phase, 298.15 K, machine-learned potential, ±3 kJ/mol):

tautomer A: tautomer B | ΔH (A to B) (kJ/mol) | ΔG (A to B) (kJ/mol) | B at equilibrium (%)
CC(=O)Oc1ccc2ccc(OC(C)=O)nc2c1: C=C(O)Oc1ccc2ccc(OC(C)=O)cc2n1 | 82.0 | 86.9 | <1
CC(=O)Oc1ccc2ccc(OC(C)=O)nc2c1: C=C(O)Oc1ccc2ccc(OC(C)=O)nc2c1 | 102.6 | 105.0 | <1
CC(=O)Oc1ccc2ccc(OC(C)=O)nc2c1: C=C(O)Oc1ccc2ccc(OC(=C)O)nc2c1 | 184.9 | 191.7 | <1